**Calculated geometry (isolated molecules, Å, at the energy minimum)**

CN(C)[C@@H]1CN[C@H](COc2ccccc2)C1, C13H20N2O

36
C13H20N2O
C -0.67 0.90 0.23
H 4.37 -1.40 2.19
H -0.09 2.64 -1.49
N -1.07 -1.48 0.86
H 1.32 0.44 1.64
H 3.17 -2.12 3.28
N 2.52 -1.73 1.30
H -0.42 1.88 0.64
C 2.91 -3.04 0.81
C 0.19 -2.08 0.46
C 3.32 -1.40 2.46
H -2.73 4.03 -4.55
C -2.06 1.76 -1.49
H 2.71 -3.84 1.54
H 2.38 -3.28 -0.11
O -1.93 0.93 -0.42
C 0.61 -0.30 2.02
H -4.08 1.08 -1.72
C -0.76 -0.13 1.34
H 3.98 -3.04 0.60
C -3.31 1.74 -2.11
H 0.08 -3.15 0.33
C 1.10 -1.71 1.63
C -3.55 2.55 -3.21
H -1.75 -1.45 0.12
H 0.11 0.62 -0.49
H 0.55 -0.17 3.10
H -0.53 4.06 -3.43
H -1.53 0.19 2.04
C -1.06 2.60 -1.96
H 0.89 -2.40 2.46
C -2.55 3.40 -3.70
H 3.06 -0.40 2.83
H 0.62 -1.66 -0.46
H -4.52 2.53 -3.69
C -1.31 3.41 -3.07

Rotational constants (GHz): 1.361, 0.203, 0.195

CN(C)[C@@H]1CN[C@H](F)S[C@@H]1CN, C7H16FN3S

28
C7H16FN3S
H -0.83 -0.60 1.62
H 0.82 2.83 1.30
H 2.28 2.07 1.95
N 1.24 0.85 0.64
H -0.22 -2.94 -2.04
C 1.25 1.89 1.66
C 2.22 1.19 -0.38
C -1.12 0.34 1.13
H 1.29 -2.42 -2.32
H 0.72 1.57 2.55
C -0.07 -0.41 -1.03
H 2.38 0.36 -1.07
H 3.18 1.39 0.10
H -1.12 1.12 1.89
N -2.47 0.31 0.58
H -3.77 -0.61 -0.72
C 0.50 -1.76 -0.55
H -0.42 1.62 -0.43
H 1.94 2.07 -0.97
H -0.15 -2.18 0.21
C -0.09 0.68 0.05
F -2.64 -1.98 0.21
S -1.70 -0.59 -1.82
H 1.47 -1.57 -0.09
N 0.67 -2.76 -1.59
H -3.16 0.28 1.32
C -2.74 -0.70 -0.36
H 0.54 -0.07 -1.87

Rotational constants (GHz): 1.098, 0.664, 0.508

CN(C)[C@@H]1CN[C@@](N)(S(=O)(=O)NC2CCOCC2)N1, C10H23N5O3S

42
C10H23N5O3S
N -0.66 1.16 -3.65
H -1.11 -1.93 4.00
C 1.72 -2.94 2.73
O -1.59 0.73 0.90
N 0.03 2.77 -0.81
H 0.83 -1.17 5.30
H 2.45 -2.24 2.31
N 2.02 1.53 -0.09
N 0.46 -0.58 1.27
O 0.24 1.81 2.17
H -2.07 2.45 -1.01
C -1.16 2.47 -1.61
H -2.37 2.34 -3.95
H -1.26 3.22 -2.40
H -0.23 -3.70 2.30
C 0.93 -1.34 4.24
H 1.44 -0.50 1.51
C 0.43 -2.92 1.92
H 1.63 -0.59 3.84
H -0.82 -0.22 3.66
H -1.69 0.39 -1.99
H 0.86 -0.28 -3.71
H 0.36 -0.31 -1.25
H 0.64 -3.14 0.87
H -1.77 1.50 -5.38
H -0.78 -0.95 -3.95
H 2.17 -3.93 2.71
C 0.62 1.52 -0.42
H -1.27 -1.64 1.60
C -1.93 1.41 -4.31
C -0.28 -1.58 2.06
H 0.00 -0.02 -5.24
C -0.41 -1.23 3.54
H 2.53 1.77 -0.93
C -0.12 -0.09 -4.16
H -2.66 0.60 -4.13
H -0.14 3.37 -0.02
C -0.87 1.09 -2.21
S -0.19 0.92 1.12
H 2.20 2.23 0.62
O 1.48 -2.64 4.09
N 0.35 0.66 -1.53

Rotational constants (GHz): 0.712, 0.192, 0.175

CN(C)[C@@H]1CN[C@@H](S(N)(=O)=O)[C@@H]1OC(F)(F)F, C7H14F3N3O3S

31
C7H14F3N3O3S
F 0.78 1.32 3.06
C -0.77 -0.37 -0.12
H -1.57 0.90 2.10
H 0.13 -2.32 -0.15
S 1.36 1.74 -1.75
H -2.82 1.02 0.85
H -3.30 -1.07 -0.54
F 1.96 -0.44 3.47
C -2.32 0.34 1.55
N 1.11 -0.92 -1.44
H -1.23 0.30 -0.86
H -0.73 -1.93 -1.66
C 1.56 0.38 2.51
H -3.50 -1.88 1.03
H 0.21 1.42 0.73
H 1.88 0.54 -3.55
C -2.77 -1.61 0.27
O 0.92 -0.34 1.58
H 3.22 1.35 -2.91
N 2.23 1.36 -3.08
H 2.47 0.28 -0.30
H 1.88 -1.57 -1.45
F 2.63 1.02 2.03
N -1.73 -0.80 0.88
O 2.04 2.79 -1.08
O 0.00 1.88 -2.18
C -0.10 -1.53 -0.86
H -2.36 -2.52 -0.15
C 0.43 0.39 0.44
H -3.06 -0.01 2.27
C 1.45 0.28 -0.69

Rotational constants (GHz): 0.499, 0.375, 0.267

CN(C)[C@@H]1CN[C@@H](S(N)(=O)=O)[C@H]1OC(F)(F)F, C7H14F3N3O3S

31
C7H14F3N3O3S
C -2.20 -1.90 -0.13
C 0.10 -0.05 0.44
O 1.90 1.39 -1.56
H -1.44 -2.67 -0.28
C -2.86 0.32 -0.70
H 2.04 -0.71 1.24
O 3.87 0.15 -0.67
F 0.64 0.95 2.90
H -2.84 0.68 0.33
C -0.27 1.54 2.12
S 2.61 0.79 -0.47
H -0.11 -2.24 -1.87
C -0.53 -0.31 -0.94
H -2.24 -1.66 0.94
H 0.86 -0.89 -2.50
H -0.48 0.63 -1.49
H -0.36 -0.69 1.19
H -2.65 1.16 -1.36
N 1.43 -1.62 -0.56
F -0.22 2.85 2.34
H 2.28 2.73 0.59
N -1.92 -0.75 -0.97
C 0.42 -1.33 -1.60
N 2.83 1.90 0.72
H -3.87 -0.04 -0.91
H 3.82 2.07 0.88
C 1.55 -0.47 0.29
H -3.16 -2.32 -0.42
H 2.31 -1.94 -0.91
O -0.07 1.33 0.82
F -1.46 1.10 2.54

Rotational constants (GHz): 0.519, 0.424, 0.281

CN(C)[C@@H]1CN[C@H](S(N)(=O)=O)[C@@H]1OC(F)(F)F, C7H14F3N3O3S

31
C7H14F3N3O3S
F -3.37 -0.15 -1.08
F -1.82 0.40 -2.48
H -2.80 1.51 0.88
O -0.65 4.01 1.35
C 1.67 -2.70 0.34
N 0.42 1.16 1.77
H 2.26 -1.55 -2.00
O -1.60 3.18 -0.80
H 1.34 -2.73 1.37
C -2.09 -0.30 -1.38
H -2.11 2.06 2.31
H 1.98 -0.00 -0.15
F -1.90 -1.58 -1.68
H 1.07 -2.85 -2.19
C 0.73 -0.27 1.58
C -0.03 0.58 -0.49
C 1.21 -1.83 -1.83
H 1.59 -0.55 2.19
C 0.98 -0.42 0.08
H 0.58 -1.18 -2.42
H 1.01 2.36 0.10
H 1.14 1.65 2.27
H 2.74 -2.43 0.31
H 0.13 0.87 -1.52
N -2.39 2.29 1.37
S -1.16 2.96 0.54
H -0.12 -0.89 1.88
H 1.55 -3.69 -0.09
N 0.85 -1.77 -0.42
O -1.37 0.10 -0.31
C 0.18 1.76 0.47

Rotational constants (GHz): 0.604, 0.370, 0.270